## Calculated conformers of C1CN[C@@H]2O[C@@H](CCc3nn[nH]n3)CC[C@H]2C1 (isolated molecules, atoms numbered as in the SMILES, hydrogens last, machine-learned potential, ±0.4 kJ/mol)

| conformer | shape | relative energy (kJ/mol) |
| --- | --- | --- |
| 1 | O5-C6-C7-C8 -55°; C6-C7-C8-C9 -68°; C7-C8-C9-N10 105°; O5 on C4 equatorial; C15 on C16 equatorial; N3 on C4 equatorial; C7 on C6 axial; C17 on C16 equatorial | 0.0 |
| 2 | O5-C6-C7-C8 -168°; C6-C7-C8-C9 58°; C7-C8-C9-N10 66°; O5 on C4 equatorial; C15 on C16 equatorial; N3 on C4 equatorial; C7 on C6 axial; C17 on C16 equatorial | 0.7 |
| 3 | O5-C6-C7-C8 -170°; C6-C7-C8-C9 -83°; C7-C8-C9-N10 132°; O5 on C4 equatorial; C15 on C16 equatorial; N3 on C4 equatorial; C7 on C6 axial; C17 on C16 equatorial | 1.4 |
| 4 | O5-C6-C7-C8 -167°; C6-C7-C8-C9 -81°; C7-C8-C9-N10 137°; O5 on C4 equatorial; C15 on C16 equatorial; N3 on C4 equatorial; C7 on C6 axial; C17 on C16 equatorial | 4.5 |
| 5 | O5-C6-C7-C8 -64°; C6-C7-C8-C9 -179°; C7-C8-C9-N10 58° | 5.6 |